Distorted molecules, computed forces (hartree/bohr, ±0.00018) and positions (bohr). Atoms in the order of the SMILES, hydrogens last

## CC(=O)NC(C(=O)O)C(=O)O

Energy above the relaxed shape: 0.2377 hartree

atom Fx Fy Fz x y z
C1 -0.0105 -0.1291 -0.1206 3.241 -3.388 -1.746
C2 -0.1316 0.0057 -0.0990 0.889 -2.544 -0.897
O3 0.0561 -0.0390 0.0260 -1.348 -3.241 -1.790
N4 0.1441 0.0668 0.0602 0.769 -0.241 -0.229
C5 0.1124 0.2063 -0.0824 -1.217 0.863 1.132
C6 -0.0338 -0.0036 -0.0292 -3.304 2.151 -0.321
O7 0.0383 -0.0525 -0.0091 -4.511 4.128 0.255
O8 -0.0023 0.0246 -0.0017 -3.866 0.693 -2.292
C9 0.1046 -0.0840 0.0276 0.206 2.985 3.063
O10 -0.1425 0.0405 -0.0648 2.589 2.395 4.046
O11 -0.0080 0.0359 0.0161 -1.275 4.688 3.850
H12 0.0131 0.0071 0.0166 3.112 -5.488 -1.688
H13 0.0510 0.0291 0.0291 4.995 -2.744 -1.391
H14 -0.0136 0.0274 0.0685 3.340 -3.734 -4.241
H15 -0.0962 0.0182 -0.0050 3.053 0.110 0.383
H16 -0.0881 -0.1456 0.1495 -1.789 -0.224 2.298
H17 -0.0138 0.0135 0.0216 -2.721 -0.928 -2.526
H18 0.0208 -0.0213 -0.0034 -2.878 5.065 2.838

Bond to hydrogen, length, relaxed length, force on H away from its neighbour:
C1–H12 2.105 2.055 -0.0074
C1–H13 1.902 2.053 0.0623
C1–H14 2.521 2.055 -0.0721
N4–H15 2.390 1.911 -0.0905
C5–H16 1.694 2.074 0.2261
O8–H17 1.998 1.888 -0.0214
O11–H18 1.933 1.869 -0.0196

## N#Cc1ccc([C@H](C=O)C[N+](=O)[O-])cc1

Energy above the relaxed shape: 0.3404 hartree

atom Fx Fy Fz x y z
N1 -0.0026 0.0436 0.0206 -0.572 9.295 3.911
C2 -0.0073 -0.0836 -0.0351 -0.258 7.408 2.934
C3 -0.0971 0.0963 0.0461 -0.195 4.824 1.748
C4 0.2746 0.0685 0.0146 1.812 3.808 1.046
C5 -0.0215 -0.1116 -0.1106 2.513 1.587 0.178
C6 -0.0427 0.0720 0.0685 0.345 0.170 -0.761
C7 -0.0604 -0.0380 -0.0624 0.642 -2.204 -1.878
C8 -0.0179 -0.0898 -0.0264 -1.406 -2.270 -3.972
O9 0.0209 0.0365 0.0268 -2.828 -4.137 -4.307
C10 -0.0305 0.0135 0.1545 -0.170 -4.412 -0.422
N11 0.2057 -0.0495 -0.6001 1.867 -4.545 2.207
O12 -0.1471 0.0580 0.5142 1.281 -4.312 3.991
O13 -0.0672 0.0002 0.0556 4.329 -4.643 1.039
C14 0.1533 0.0379 0.0262 -2.358 1.158 -0.240
C15 -0.1368 -0.0204 0.0106 -2.223 3.433 1.107
H16 -0.0642 -0.0354 -0.0103 3.909 5.166 1.464
H17 -0.0437 0.0323 0.0486 4.407 0.790 -0.929
H18 0.0224 -0.0131 -0.0023 2.363 -2.340 -2.894
H19 0.0098 0.0461 -0.0169 -1.382 -1.221 -5.643
H20 0.0517 0.0229 -0.0547 -2.175 -4.518 1.035
H21 0.0127 -0.0559 -0.0409 -0.065 -6.257 -0.860
H22 -0.0427 -0.0309 -0.0131 -4.040 0.246 -0.364
H23 0.0305 0.0004 -0.0136 -4.179 4.002 1.857

Bond to hydrogen, length, relaxed length, force on H away from its neighbour:
C4–H16 2.533 2.040 -0.0738
C5–H17 2.334 2.044 -0.0695
C7–H18 2.003 2.064 0.0213
C8–H19 1.973 2.084 0.0389
C10–H20 2.481 2.049 -0.0749
C10–H21 1.899 2.056 0.0644
C14–H22 1.917 2.047 0.0530
C15–H23 2.171 2.041 -0.0321

## CO/C=C/C=C/C=C/P(C)C

Energy above the relaxed shape: 0.3691 hartree

atom Fx Fy Fz x y z
C1 -0.0339 -0.1007 -0.0269 -5.340 -8.588 -2.939
O2 -0.2453 -0.3727 -0.1988 -4.159 -9.156 -0.422
C3 0.3138 0.3474 0.3058 -3.390 -7.350 0.112
C4 -0.0630 0.0640 -0.0683 -2.102 -5.234 -0.556
C5 0.0088 -0.0065 -0.0141 -0.897 -3.084 0.889
C6 -0.0276 -0.1371 0.0841 -0.180 -0.655 -0.139
C7 0.0404 0.1087 -0.0221 1.117 0.938 1.393
C8 0.0399 -0.0675 0.1921 1.641 3.403 0.464
P9 0.0542 -0.1146 -0.0229 3.555 5.712 2.427
C10 0.0327 0.0881 0.0362 5.970 6.159 -0.245
C11 0.0689 0.1385 -0.1318 1.546 8.117 2.512
H12 0.0348 0.0621 0.0193 -6.470 -10.570 -3.626
H13 0.0006 0.0027 -0.0221 -3.653 -8.228 -3.987
H14 -0.0052 0.0039 0.0029 -6.587 -6.996 -2.796
H15 -0.0227 0.0360 -0.0216 -2.210 -8.140 2.190
H16 0.0360 0.0084 0.0164 -3.242 -4.596 -2.338
H17 -0.0051 0.0140 -0.0263 -0.316 -3.654 2.878
H18 -0.0236 0.0204 -0.0728 -0.761 -0.131 -1.841
H19 -0.0045 -0.0101 0.0188 2.045 0.467 3.101
H20 -0.0339 0.0403 -0.1468 1.375 3.866 -1.223
H21 0.0124 -0.0255 0.0217 5.189 7.092 -2.042
H22 -0.0264 0.0093 -0.0061 7.471 4.662 -0.324
H23 -0.0405 -0.0519 -0.0272 7.394 8.055 0.673
H24 -0.1107 -0.0154 0.0623 -0.145 8.128 3.146
H25 -0.0220 -0.0390 -0.0111 2.567 10.027 3.108
H26 0.0218 -0.0029 0.0592 0.865 8.531 0.144

Bond to hydrogen, length, relaxed length, force on H away from its neighbour:
C1–H12 2.383 2.049 -0.0737
C1–H13 2.018 2.063 0.0125
C1–H14 2.027 2.061 0.0065
C3–H15 2.517 2.044 -0.0398
C4–H16 2.210 2.045 -0.0294
C5–H17 2.149 2.052 -0.0294
C6–H18 1.873 2.052 0.0792
C7–H19 2.000 2.053 0.0163
C8–H20 1.769 2.059 0.1556
C10–H21 2.170 2.063 -0.0334
C10–H22 2.121 2.057 -0.0250
C10–H23 2.543 2.060 -0.0712
C11–H24 1.806 2.057 0.1254
C11–H25 2.246 2.061 -0.0461
C11–H26 2.499 2.061 -0.0625

## CC1(c2ccco2)OCCO1

Energy above the relaxed shape: 0.0298 hartree

atom Fx Fy Fz x y z
C1 -0.0225 -0.0757 -0.0146 4.367 0.058 0.256
C2 0.0206 0.0092 0.0100 1.613 -0.128 -0.653
C3 -0.0595 0.0584 0.0246 -0.196 0.170 1.463
C4 0.0581 -0.0256 -0.0605 -2.117 1.971 2.083
C5 -0.0151 0.0209 0.0041 -3.232 1.201 4.295
C6 0.0292 -0.0487 0.0145 -2.058 -0.855 5.055
O7 0.0072 -0.0438 0.0339 -0.203 -1.457 3.328
O8 -0.0030 -0.0027 -0.0179 1.125 1.831 -2.379
C9 -0.0506 -0.0092 0.0466 -0.366 0.775 -4.363
C10 0.0256 0.0399 0.0324 -0.915 -2.005 -3.563
O11 -0.0032 -0.0168 -0.0191 1.206 -2.407 -1.863
H12 0.0005 0.0106 -0.0094 4.617 -1.479 1.675
H13 0.0114 0.0537 0.0225 4.630 1.733 1.145
H14 -0.0016 0.0054 0.0004 5.651 -0.312 -1.308
H15 -0.0098 0.0197 -0.0060 -2.483 3.456 0.819
H16 -0.0225 0.0107 0.0151 -4.663 2.171 5.227
H17 0.0037 0.0105 -0.0145 -2.259 -2.137 6.678
H18 0.0317 0.0056 -0.0435 0.511 0.801 -6.081
H19 0.0068 0.0009 0.0000 -2.173 1.795 -4.505
H20 -0.0040 -0.0046 -0.0076 -2.629 -2.131 -2.433
H21 -0.0031 -0.0185 -0.0111 -0.741 -3.237 -5.120

Bond to hydrogen, length, relaxed length, force on H away from its neighbour:
C1–H12 2.107 2.055 -0.0140
C1–H13 1.914 2.055 0.0590
C1–H14 2.057 2.054 -0.0023
C4–H15 1.984 2.031 0.0204
C5–H16 1.964 2.029 0.0288
C6–H17 2.078 2.031 -0.0182
C9–H18 1.929 2.057 0.0532
C9–H19 2.080 2.060 -0.0055
C10–H20 2.057 2.063 -0.0006
C10–H21 1.993 2.050 0.0198

## C=C[C@H]1C=CCC[C@@H]1B(O)O

Energy above the relaxed shape: 0.0172 hartree

atom Fx Fy Fz x y z
C1 -0.0006 0.0000 0.0000 2.936 -3.123 -4.003
C2 0.0004 0.0002 0.0001 2.771 -1.488 -2.088
C3 0.0041 -0.0017 0.0051 0.637 -1.384 -0.217
C4 0.0005 -0.0014 -0.0002 1.647 -2.115 2.351
C5 0.0000 0.0006 0.0006 1.127 -0.878 4.485
C6 0.0011 -0.0006 -0.0019 -0.646 1.328 4.609
C7 -0.0041 0.0013 -0.0029 -2.245 1.514 2.225
C8 0.0205 -0.0134 0.0144 -0.616 1.249 -0.155
B9 -0.0951 0.0760 0.0206 -1.907 1.796 -2.673
O10 0.0425 -0.0323 0.0028 -4.142 3.530 -2.454
O11 0.0224 -0.0212 -0.0274 -1.480 1.133 -5.014
H12 0.0002 0.0000 0.0000 1.470 -4.514 -4.332
H13 0.0002 0.0000 -0.0002 4.540 -3.128 -5.266
H14 -0.0001 -0.0001 0.0000 4.283 -0.132 -1.788
H15 -0.0005 -0.0002 0.0000 -0.767 -2.794 -0.793
H16 0.0000 0.0000 0.0001 2.895 -3.740 2.403
H17 0.0000 -0.0001 -0.0002 1.999 -1.504 6.230
H18 -0.0003 0.0000 -0.0003 -1.854 1.146 6.271
H19 0.0003 0.0003 0.0002 0.433 3.071 4.876
H20 0.0003 0.0004 -0.0002 -3.657 0.005 2.236
H21 0.0002 -0.0006 -0.0007 -3.279 3.292 2.179
H22 0.0006 0.0000 0.0003 0.926 2.636 0.009
H23 0.0031 -0.0024 -0.0003 -4.852 3.883 -4.086
H24 0.0042 -0.0046 -0.0101 -0.017 0.056 -5.018

Bond to hydrogen, length, relaxed length, force on H away from its neighbour:
C1–H12 2.048 2.048 -0.0001
C1–H13 2.042 2.042 0.0003
C2–H14 2.053 2.053 -0.0001
C3–H15 2.071 2.071 0.0005
C4–H16 2.050 2.050 0.0000
C5–H17 2.049 2.049 -0.0001
C6–H18 2.063 2.063 -0.0001
C6–H19 2.067 2.067 0.0004
C7–H20 2.067 2.067 -0.0005
C7–H21 2.057 2.057 -0.0006
C8–H22 2.080 2.080 0.0005
O10–H23 1.814 1.814 -0.0014
O11–H24 1.817 1.817 0.0061

## CC(C)[C@H]1C(=O)OC[C@H]1C(=O)O

Energy above the relaxed shape: 0.3339 hartree

atom Fx Fy Fz x y z
C1 0.0335 0.6119 0.0946 -4.243 -2.421 -1.504
C2 0.0346 -0.0758 0.0275 -1.386 -1.576 -0.868
C3 -0.0191 0.0938 0.0727 -0.281 -3.230 1.579
C4 -0.0523 0.1167 -0.0498 -0.856 1.110 -0.574
C5 -0.0775 -0.0761 0.0479 -2.154 2.716 1.677
O6 0.0783 0.0098 -0.0604 -4.394 2.744 2.560
O7 0.0018 0.0183 0.0436 -0.362 3.228 3.357
C8 0.0970 0.0849 -0.1303 2.022 2.677 2.725
C9 -0.0186 -0.0186 0.0267 1.838 2.363 -0.494
C10 -0.1247 0.0620 -0.0832 3.962 0.929 -1.775
O11 0.1092 -0.0893 0.0665 5.197 -0.355 -0.621
O12 -0.0708 0.1066 0.0730 3.806 0.744 -4.555
H13 0.0313 -0.0290 -0.0418 -5.447 -1.570 0.323
H14 -0.0251 -0.5651 -0.0152 -4.275 -3.878 -1.503
H15 0.0001 -0.0054 -0.0235 -5.063 -1.239 -2.908
H16 -0.0256 0.0054 0.0006 0.068 -2.215 -2.302
H17 -0.0007 -0.0279 -0.0049 -0.740 -5.153 1.522
H18 0.0246 -0.0266 -0.0587 -1.467 -2.374 3.582
H19 -0.0401 -0.0136 -0.0393 1.761 -2.791 2.459
H20 0.0313 -0.0211 0.0250 -2.051 2.092 -2.243
H21 -0.0488 -0.0503 0.0293 3.555 4.612 2.480
H22 -0.0084 -0.0236 0.0308 3.225 1.166 3.222
H23 -0.0114 0.0136 -0.0041 1.818 4.220 -1.282
H24 0.0815 -0.1006 -0.0270 4.824 -0.543 -4.678

Bond to hydrogen, length, relaxed length, force on H away from its neighbour:
C1–H13 2.348 2.059 -0.0591
C1–H14 1.457 2.058 0.5655
C1–H15 2.010 2.060 0.0132
C2–H16 2.140 2.066 -0.0194
C3–H17 1.978 2.059 0.0274
C3–H18 2.480 2.063 -0.0684
C3–H19 2.266 2.057 -0.0540
C4–H20 2.276 2.056 -0.0439
C8–H21 2.481 2.053 -0.0723
C8–H22 1.994 2.052 0.0205
C9–H23 2.017 2.060 0.0142
O12–H24 1.646 1.824 0.1311

## CC(=O)N[C@@H]1C=C[C@H](C=O)C=C1

Energy above the relaxed shape: 0.0176 hartree

atom Fx Fy Fz x y z
C1 -0.0509 0.0073 -0.0297 -1.907 2.103 -6.437
C2 0.0075 0.0065 0.0352 -0.820 -0.009 -5.018
O3 0.0011 -0.0157 -0.0105 -0.739 -2.164 -5.747
N4 0.0044 -0.0302 -0.0012 0.076 0.664 -2.665
C5 0.0062 0.0327 -0.0161 1.013 -1.322 -0.882
C6 -0.0166 0.0043 0.0403 -1.046 -2.383 0.643
C7 0.0103 0.0007 -0.0418 -1.191 -2.202 3.201
C8 0.0008 -0.0146 0.0246 0.801 -0.908 4.685
C9 -0.0134 0.0382 0.0236 -0.354 1.362 5.931
O10 0.0043 -0.0139 -0.0343 -0.481 1.807 8.207
C11 0.0201 0.0206 -0.0382 3.003 -0.074 3.193
C12 -0.0267 -0.0261 0.0731 3.088 -0.085 0.585
H13 0.0000 -0.0008 0.0015 -1.239 2.045 -8.385
H14 0.0410 0.0067 0.0045 -4.098 1.801 -6.573
H15 -0.0001 0.0015 0.0043 -1.524 3.963 -5.680
H16 -0.0018 0.0066 0.0014 -0.317 2.352 -1.928
H17 0.0074 -0.0052 -0.0128 1.735 -2.829 -2.026
H18 -0.0015 -0.0036 -0.0044 -2.584 -3.255 -0.361
H19 -0.0095 -0.0055 0.0082 -2.795 -2.943 4.154
H20 -0.0018 0.0006 -0.0054 1.447 -2.093 6.276
H21 0.0054 -0.0130 0.0088 -1.126 2.822 4.554
H22 -0.0096 -0.0085 -0.0120 4.536 0.825 4.312
H23 0.0236 0.0116 -0.0190 4.721 0.531 -0.314

Bond to hydrogen, length, relaxed length, force on H away from its neighbour:
C1–H13 2.060 2.052 -0.0014
C1–H14 2.216 2.056 -0.0417
C1–H15 2.044 2.056 0.0029
N4–H16 1.883 1.900 0.0068
C5–H17 2.025 2.063 0.0137
C6–H18 2.033 2.046 0.0049
C7–H19 2.008 2.046 0.0135
C8–H20 2.086 2.064 -0.0050
C9–H21 2.150 2.092 -0.0164
C11–H22 2.100 2.047 -0.0170
C12–H23 1.963 2.046 0.0320

## c1ccc([C@H]2O[C@H]2[C@@H]2CO2)cc1

Energy above the relaxed shape: 0.0944 hartree

atom Fx Fy Fz x y z
C1 0.0006 0.0005 -0.0006 -4.032 -4.134 1.932
C2 -0.0001 -0.0002 0.0002 -1.573 -5.066 1.935
C3 0.0003 0.0003 -0.0004 0.282 -3.886 0.503
C4 -0.0009 0.0003 0.0001 -0.300 -1.753 -0.931
C5 -0.0046 0.0015 0.0068 1.734 -0.511 -2.416
O6 -0.0004 0.0055 0.0074 1.061 1.658 -3.876
C7 0.0614 -0.0279 -0.0660 2.745 2.004 -1.795
C8 -0.2361 -0.0930 0.0653 2.343 3.653 0.159
C9 0.0429 0.1014 0.0014 2.782 6.050 0.809
O10 0.0662 0.0036 0.0310 3.614 3.956 2.297
C11 0.0000 0.0004 -0.0004 -2.765 -0.834 -0.946
C12 -0.0003 -0.0005 -0.0001 -4.622 -2.023 0.484
H13 -0.0002 -0.0002 0.0003 -5.478 -5.053 3.041
H14 0.0001 0.0000 0.0000 -1.104 -6.714 3.048
H15 0.0001 -0.0001 0.0001 2.193 -4.615 0.501
H16 0.0011 0.0007 0.0009 3.013 -1.790 -3.381
H17 0.0107 -0.0142 -0.0190 4.686 2.422 -2.314
H18 0.0556 0.0139 -0.0312 -0.096 3.057 1.037
H19 0.0126 0.0148 0.0116 4.186 6.808 -0.473
H20 -0.0091 -0.0069 -0.0079 1.638 7.419 1.808
H21 0.0002 -0.0001 0.0006 -3.211 0.794 -2.095
H22 0.0002 0.0001 0.0000 -6.534 -1.304 0.461

Bond to hydrogen, length, relaxed length, force on H away from its neighbour:
C1–H13 2.041 2.041 0.0004
C2–H14 2.043 2.043 0.0000
C3–H15 2.045 2.045 0.0001
C5–H16 2.050 2.050 -0.0002
C7–H17 2.052 2.052 0.0120
C8–H18 2.660 2.047 -0.0644
C9–H19 2.047 2.047 0.0069
C9–H20 2.045 2.045 -0.0034
C11–H21 2.042 2.042 -0.0005
C12–H22 2.043 2.043 -0.0002